# Calculated conformers (isolated molecules, atoms numbered as in the SMILES, hydrogens last, ±0.004 eV)

## FC/C=C/C=N/F

conformer	shape	relative energy (eV)
1	F1-C2-C3-C4 0°; C3-C4-C5-N6 -180°	0.000
2	F1-C2-C3-C4 0°; C3-C4-C5-N6 3°	0.113
3	F1-C2-C3-C4 -127°; C3-C4-C5-N6 28°	0.145

## FC/C=C/C=N\F

conformer	shape	relative energy (eV)
1	F1-C2-C3-C4 0°; C3-C4-C5-N6 -180°	0.000
2	F1-C2-C3-C4 0°; C3-C4-C5-N6 0°	0.098
3	F1-C2-C3-C4 -125°; C3-C4-C5-N6 2°	0.157

## FC/C=C\C=N/F

conformer	shape	relative energy (eV)
1	F1-C2-C3-C4 -1°; C3-C4-C5-N6 -179°	0.000
2	F1-C2-C3-C4 -143°; C3-C4-C5-N6 -48°	0.085
3	F1-C2-C3-C4 -132°; C3-C4-C5-N6 55°	0.174
4	F1-C2-C3-C4 -30°; C3-C4-C5-N6 -51°	0.177

## FC/C=C\C=N\F

conformer	shape	relative energy (eV)
1	F1-C2-C3-C4 0°; C3-C4-C5-N6 179°	0.000
2	F1-C2-C3-C4 -162°; C3-C4-C5-N6 -16°	0.038
3	F1-C2-C3-C4 -52°; C3-C4-C5-N6 -40°	0.222

## N[C@](O)(Cc1ccccc1)CC(F)F

conformer	shape	relative energy (eV)
1	H15-N1-C2-O3 -54°; N1-C2-O3-H17 -171°; N1-C2-C4-C5 174°; C2-C4-C5-C6 -85°; N1-C2-C11-C12 52°	0.000
2	H15-N1-C2-O3 170°; N1-C2-O3-H17 -49°; N1-C2-C4-C5 60°; C2-C4-C5-C6 86°; N1-C2-C11-C12 -67°	0.056
3	H15-N1-C2-O3 -56°; N1-C2-O3-H17 166°; N1-C2-C4-C5 51°; C2-C4-C5-C6 80°; N1-C2-C11-C12 169°	0.068
4	H15-N1-C2-O3 -64°; N1-C2-O3-H17 -173°; N1-C2-C4-C5 175°; C2-C4-C5-C6 -86°; N1-C2-C11-C12 47°	0.076
5	H15-N1-C2-O3 74°; N1-C2-O3-H17 38°; N1-C2-C4-C5 -173°; C2-C4-C5-C6 -58°; N1-C2-C11-C12 76°	0.080

## C=C[C@H](CF)OC(=O)CCC

conformer	shape	relative energy (eV)
1	C1-C2-C3-C4 -116°; C2-C3-C4-F5 -53°; C2-C3-O6-C7 -158°; C3-O6-C7-O8 0°; O6-C7-C9-C10 -167°	0.000
2	C1-C2-C3-C4 -117°; C2-C3-C4-F5 -54°; C2-C3-O6-C7 -157°; C3-O6-C7-O8 -1°; O6-C7-C9-C10 176°	0.005
3	C1-C2-C3-C4 121°; C2-C3-C4-F5 61°; C2-C3-O6-C7 -154°; C3-O6-C7-O8 -1°; O6-C7-C9-C10 -167°	0.016
4	C1-C2-C3-C4 -117°; C2-C3-C4-F5 -54°; C2-C3-O6-C7 -155°; C3-O6-C7-O8 -1°; O6-C7-C9-C10 -52°	0.016
5	C1-C2-C3-C4 -116°; C2-C3-C4-F5 -55°; C2-C3-O6-C7 -157°; C3-O6-C7-O8 -1°; O6-C7-C9-C10 -72°	0.023